Bond dissociation enthalpy by substituent, computed (isolated molecules, 298.15 K, ±0.5 kcal/mol)

substituent	molecule	product	bond dissociation enthalpy (kcal/mol)
amino	NC(N)C(=O)OCC(F)(F)F	[NH2] + N[CH]C(=O)OCC(F)(F)F	68.5
vinyl	C=CC(N)C(=O)OCC(F)(F)F	C=C[CH]C(=O)OCC(F)(F)F + [NH2]	69.1
dimethylamino	CN(C)C(N)C(=O)OCC(F)(F)F	CN(C)[CH]C(=O)OCC(F)(F)F + [NH2]	69.3
phenyl	NC(C(=O)OCC(F)(F)F)c1ccccc1	[NH2] + O=C([CH]c1ccccc1)OCC(F)(F)F	70.0
ethynyl	C#CC(N)C(=O)OCC(F)(F)F	C#C[CH]C(=O)OCC(F)(F)F + [NH2]	70.3
acetamido	CC(=O)NC(N)C(=O)OCC(F)(F)F	CC(=O)N[CH]C(=O)OCC(F)(F)F + [NH2]	71.7
mercapto	NC(S)C(=O)OCC(F)(F)F	[NH2] + O=C([CH]S)OCC(F)(F)F	71.8
methylthio	CSC(N)C(=O)OCC(F)(F)F	CS[CH]C(=O)OCC(F)(F)F + [NH2]	73.4
cyano	N#CC(N)C(=O)OCC(F)(F)F	N#C[CH]C(=O)OCC(F)(F)F + [NH2]	75.1
hydroxy	NC(O)C(=O)OCC(F)(F)F	[NH2] + O=C([CH]O)OCC(F)(F)F	75.1
cyclopropyl	NC(C(=O)OCC(F)(F)F)C1CC1	[NH2] + O=C([CH]C1CC1)OCC(F)(F)F	76.6
formyl	NC(C=O)C(=O)OCC(F)(F)F	[NH2] + O=C[CH]C(=O)OCC(F)(F)F	77.9
methoxy	COC(N)C(=O)OCC(F)(F)F	CO[CH]C(=O)OCC(F)(F)F + [NH2]	78.6
acetyl	CC(=O)C(N)C(=O)OCC(F)(F)F	CC(=O)[CH]C(=O)OCC(F)(F)F + [NH2]	78.6
carbamoyl	NC(=O)C(N)C(=O)OCC(F)(F)F	NC(=O)[CH]C(=O)OCC(F)(F)F + [NH2]	79.5
methyl	CC(N)C(=O)OCC(F)(F)F	C[CH]C(=O)OCC(F)(F)F + [NH2]	79.8
ethyl	CCC(N)C(=O)OCC(F)(F)F	CC[CH]C(=O)OCC(F)(F)F + [NH2]	80.2
tert-butyl	CC(C)(C)C(N)C(=O)OCC(F)(F)F	CC(C)(C)[CH]C(=O)OCC(F)(F)F + [NH2]	80.2
carboxy	NC(C(=O)O)C(=O)OCC(F)(F)F	[NH2] + O=C(O)[CH]C(=O)OCC(F)(F)F	80.3
isopropyl	CC(C)C(N)C(=O)OCC(F)(F)F	CC(C)[CH]C(=O)OCC(F)(F)F + [NH2]	80.6
aminomethyl	NCC(N)C(=O)OCC(F)(F)F	NC[CH]C(=O)OCC(F)(F)F + [NH2]	81.6
benzyl	NC(Cc1ccccc1)C(=O)OCC(F)(F)F	[NH2] + O=C([CH]Cc1ccccc1)OCC(F)(F)F	82.2
hydroxymethyl	NC(CO)C(=O)OCC(F)(F)F	[NH2] + O=C([CH]CO)OCC(F)(F)F	82.5
methoxycarbonyl	COC(=O)C(N)C(=O)OCC(F)(F)F	COC(=O)[CH]C(=O)OCC(F)(F)F + [NH2]	82.5
H	NCC(=O)OCC(F)(F)F	[NH2] + [CH2]C(=O)OCC(F)(F)F	82.6
chloro	NC(Cl)C(=O)OCC(F)(F)F	[NH2] + O=C([CH]Cl)OCC(F)(F)F	83.2
acetoxy	CC(=O)OC(N)C(=O)OCC(F)(F)F	CC(=O)O[CH]C(=O)OCC(F)(F)F + [NH2]	83.4
bromo	NC(Br)C(=O)OCC(F)(F)F	[NH2] + O=C([CH]Br)OCC(F)(F)F	84.9
trifluoromethyl	NC(C(=O)OCC(F)(F)F)C(F)(F)F	[NH2] + O=C([CH]C(F)(F)F)OCC(F)(F)F	85.7
methylsulfonyl	CS(=O)(=O)C(N)C(=O)OCC(F)(F)F	CS(=O)(=O)[CH]C(=O)OCC(F)(F)F + [NH2]	87.1
fluoro	NC(F)C(=O)OCC(F)(F)F	[NH2] + O=C([CH]F)OCC(F)(F)F	88.6
nitro	NC(C(=O)OCC(F)(F)F)[N+](=O)[O-]	[NH2] + O=C([CH][N+](=O)[O-])OCC(F)(F)F	90.2